Calculated positions (Å) and forces (eV/Å, ±0.009), distorted molecules. Atoms in the order of the SMILES, hydrogens last

C=C[C@@H](N/C=C\c1ccc(OC)cc1)C(N)=O

Energy above the relaxed shape: 0.305 eV

{"atoms": ["C", "C", "C", "N", "C", "C", "C", "C", "C", "C", "O", "C", "C", "C", "C", "N", "O", "H", "H", "H", "H", "H", "H", "H", "H", "H", "H", "H", "H", "H", "H", "H", "H"],
 "positions": [[-1.222, -3.813, 3.265], [-1.647, -2.822, 2.483], [-0.979, -1.481, 2.405], [-0.686, -1.119, 1.037], [0.374, -1.772, 0.424], [1.107, -1.34, -0.619], [0.978, -0.072, -1.339], [2.099, 0.477, -1.962], [2.043, 1.681, -2.658], [0.834, 2.365, -2.749], [0.664, 3.55, -3.397], [1.844, 4.028, -3.945], [-0.306, 1.824, -2.155], [-0.235, 0.626, -1.466], [-1.84, -0.355, 2.994], [-2.511, -0.679, 4.122], [-1.86, 0.755, 2.5], [-1.732, -4.764, 3.298], [-0.341, -3.698, 3.885], [-2.512, -2.949, 1.843], [-0.073, -1.508, 3.029], [-0.723, -0.115, 0.914], [0.589, -2.748, 0.84], [1.903, -1.998, -0.942], [3.044, -0.046, -1.898], [2.94, 2.068, -3.117], [2.225, 3.472, -4.764], [2.58, 4.327, -3.243], [1.484, 5.054, -4.438], [-1.242, 2.354, -2.252], [-1.143, 0.21, -1.054], [-2.549, -1.629, 4.443], [-3.075, 0.025, 4.559]],
 "forces": [[0.027, -0.025, 0.028], [0.001, 0.024, -0.011], [-0.02, 0.016, -0.001], [0.015, -0.024, -0.016], [0.006, 0.03, -0.018], [-0.028, -0.015, 0.03], [-0.033, 0.02, 0.0], [-0.023, 0.017, -0.006], [-0.007, -0.026, 0.019], [-0.382, -0.338, 0.288], [0.149, -0.841, 0.434], [-1.824, 4.452, -2.045], [0.033, -0.042, 0.016], [0.017, -0.018, -0.001], [0.002, -0.012, -0.003], [0.022, -0.035, -0.003], [-0.002, 0.0, -0.001], [-0.001, 0.003, -0.005], [-0.02, 0.001, -0.016], [-0.002, -0.004, 0.004], [0.013, -0.01, 0.014], [-0.001, 0.017, -0.004], [-0.001, -0.008, 0.004], [0.011, -0.004, -0.005], [0.012, -0.003, -0.001], [-0.007, -0.035, 0.021], [0.432, -0.969, -0.478], [0.737, -0.216, 0.841], [0.912, -1.994, 0.904], [-0.008, 0.007, -0.001], [-0.008, -0.006, 0.009], [-0.006, 0.03, -0.006], [-0.017, 0.01, 0.012]]}

CC(=O)N[C@@H](CC=O)OC(C)=O

Energy above the relaxed shape: 0.447 eV

{"atoms": ["C", "C", "O", "N", "C", "C", "C", "O", "O", "C", "C", "O", "H", "H", "H", "H", "H", "H", "H", "H", "H", "H", "H"],
 "positions": [[1.621, -3.049, 0.076], [0.577, -2.106, 0.584], [-0.528, -2.445, 1.067], [0.97, -0.744, 0.499], [-0.025, 0.213, 0.621], [0.59, 1.583, 1.12], [1.661, 2.085, 0.233], [2.282, 1.482, -0.589], [-0.747, 0.448, -0.629], [-1.976, 0.984, -0.462], [-2.689, 0.959, -1.796], [-2.417, 1.368, 0.545], [2.636, -2.64, 0.252], [1.513, -3.21, -0.975], [1.459, -4.017, 0.545], [1.75, -0.511, -0.064], [-0.761, -0.117, 1.399], [0.974, 1.46, 2.153], [-0.226, 2.318, 1.199], [1.948, 3.099, 0.474], [-2.039, 1.379, -2.573], [-3.587, 1.584, -1.718], [-2.927, -0.057, -2.083]],
 "forces": [[0.426, -0.114, 0.787], [-1.841, 0.748, 0.851], [2.708, 0.746, -1.247], [-1.116, -2.446, 0.127], [-0.868, 2.229, 1.927], [-1.465, -1.54, -0.167], [0.154, 0.851, 1.208], [0.354, -0.936, -1.027], [0.754, -0.395, 0.737], [0.776, -1.405, -3.662], [0.001, 0.971, -0.013], [-1.143, 1.161, 3.049], [-0.582, -0.423, 0.029], [-0.194, 0.127, -0.765], [0.286, 0.085, 0.144], [0.673, 0.155, -0.546], [0.586, 0.147, -0.923], [0.024, 0.014, -0.564], [0.329, -0.151, -0.123], [0.181, 0.879, -0.061], [-0.117, -0.165, 0.227], [0.181, -0.394, -0.065], [-0.108, -0.147, 0.075]]}